Computed conformers (gas phase, atoms numbered as in the SMILES, hydrogens last, ±0.4 kJ/mol)

O=C[C@H]1CCCC[C@@H]1Oc1ccc(NC(=O)Nc2cocn2)cc1:

conformer,shape,relative energy (kJ/mol)
1,O1-C2-C3-C4 -3°; C7-C8-O9-C10 77°; C8-O9-C10-C11 5°; C12-C13-N14-C15 -112°; C13-N14-C15-O16 174°; C2 on C3 equatorial; O9 on C8 equatorial,0.00
2,O1-C2-C3-C4 -97°; C7-C8-O9-C10 88°; C8-O9-C10-C11 -126°; C12-C13-N14-C15 -118°; C13-N14-C15-O16 174°; C2 on C3 equatorial; O9 on C8 equatorial,0.62
3,O1-C2-C3-C4 -131°; C7-C8-O9-C10 74°; C8-O9-C10-C11 11°; C12-C13-N14-C15 166°; C13-N14-C15-O16 6°; C2 on C3 axial; O9 on C8 axial,2.75
4,O1-C2-C3-C4 8°; C7-C8-O9-C10 166°; C8-O9-C10-C11 170°; C12-C13-N14-C15 -69°; C13-N14-C15-O16 -173°; C2 on C3 axial; O9 on C8 axial,3.26
5,O1-C2-C3-C4 -11°; C7-C8-O9-C10 143°; C8-O9-C10-C11 -175°; C12-C13-N14-C15 -28°; C13-N14-C15-O16 7°; C2 on C3 equatorial; O9 on C8 equatorial,6.98

CCOc1cccc(C(=O)Oc2cnnc3ccccc23)c1:

conformer,shape,relative energy (kJ/mol)
1,C1-C2-O3-C4 -179°; C2-O3-C4-C5 180°; C7-C8-C9-O10 176°; C8-C9-O11-C12 -180°; C9-O11-C12-C13 -60°,0.00
2,C1-C2-O3-C4 179°; C2-O3-C4-C5 -179°; C7-C8-C9-O10 4°; C8-C9-O11-C12 180°; C9-O11-C12-C13 60°,1.58
3,C1-C2-O3-C4 -179°; C2-O3-C4-C5 0°; C7-C8-C9-O10 5°; C8-C9-O11-C12 -178°; C9-O11-C12-C13 -97°,2.62
4,C1-C2-O3-C4 179°; C2-O3-C4-C5 0°; C7-C8-C9-O10 -4°; C8-C9-O11-C12 -179°; C9-O11-C12-C13 -61°,2.85
5,C1-C2-O3-C4 179°; C2-O3-C4-C5 0°; C7-C8-C9-O10 178°; C8-C9-O11-C12 -180°; C9-O11-C12-C13 -49°,3.13

CC(=O)N/C=C/C=[N+]=[N-]:

conformer,shape,relative energy (kJ/mol)
1,C1-C2-N4-C5 179°; C2-N4-C5-C6 -180°; C5-C6-C7-N8 180°,0.00
2,C1-C2-N4-C5 -178°; C2-N4-C5-C6 179°; C5-C6-C7-N8 0°,2.29
3,C1-C2-N4-C5 180°; C2-N4-C5-C6 -1°; C5-C6-C7-N8 0°,4.79
4,C1-C2-N4-C5 -180°; C2-N4-C5-C6 0°; C5-C6-C7-N8 180°,4.82
5,C1-C2-N4-C5 0°; C2-N4-C5-C6 -180°; C5-C6-C7-N8 180°,7.34

CC(=O)N/C=C\C=[N+]=[N-]:

conformer,shape,relative energy (kJ/mol)
1,C1-C2-N4-C5 178°; C2-N4-C5-C6 -179°; C5-C6-C7-N8 -179°,0.00
2,C1-C2-N4-C5 179°; C2-N4-C5-C6 -180°; C5-C6-C7-N8 -179°,0.46
3,C1-C2-N4-C5 178°; C2-N4-C5-C6 -180°; C5-C6-C7-N8 2°,3.28
4,C1-C2-N4-C5 0°; C2-N4-C5-C6 180°; C5-C6-C7-N8 -180°,4.77
5,C1-C2-N4-C5 0°; C2-N4-C5-C6 180°; C5-C6-C7-N8 0°,11.91

CO[C@]1(Oc2ccc(F)cc2C(C)(C)C)CCCNC1:

conformer,shape,relative energy (kJ/mol)
1,C1-O2-C3-O4 -55°; O2-C3-O4-C5 -73°; C3-O4-C5-C6 41°; C10-C11-C12-C13 -119°; O2 on C3 axial; O4 on C3 equatorial,0.00
2,C1-O2-C3-O4 59°; O2-C3-O4-C5 71°; C3-O4-C5-C6 -40°; C10-C11-C12-C13 -119°; O2 on C3 axial; O4 on C3 equatorial,0.15
3,C1-O2-C3-O4 48°; O2-C3-O4-C5 67°; C3-O4-C5-C6 -30°; C10-C11-C12-C13 -118°,22.57
4,C1-O2-C3-O4 -166°; O2-C3-O4-C5 64°; C3-O4-C5-C6 -16°; C10-C11-C12-C13 -4°; O2 on C3 equatorial; O4 on C3 axial,24.95
5,C1-O2-C3-O4 -63°; O2-C3-O4-C5 -75°; C3-O4-C5-C6 40°; C10-C11-C12-C13 1°,25.94

COCSC(=O)Cc1cccs1:

conformer,shape,relative energy (kJ/mol)
1,C1-O2-C3-S4 71°; O2-C3-S4-C5 -99°; C3-S4-C5-O6 -7°; S4-C5-C7-C8 -93°; C5-C7-C8-C9 106°,0.00
2,C1-O2-C3-S4 -71°; O2-C3-S4-C5 98°; C3-S4-C5-O6 6°; S4-C5-C7-C8 89°; C5-C7-C8-C9 -108°,0.02
3,C1-O2-C3-S4 71°; O2-C3-S4-C5 -99°; C3-S4-C5-O6 -6°; S4-C5-C7-C8 -98°; C5-C7-C8-C9 -98°,0.88
4,C1-O2-C3-S4 -72°; O2-C3-S4-C5 101°; C3-S4-C5-O6 -1°; S4-C5-C7-C8 -93°; C5-C7-C8-C9 109°,2.43
5,C1-O2-C3-S4 -172°; O2-C3-S4-C5 87°; C3-S4-C5-O6 1°; S4-C5-C7-C8 -103°; C5-C7-C8-C9 -81°,13.59